Vibrations, calculated (isolated molecules, harmonic)

N#Cc1ccc(C(=O)CCC(=O)O)cc1, C11H9NO3

Vibrational wavenumbers, cm⁻¹: 22, 36, 46, 76, 95, 112, 184, 202, 254, 284, 314, 392, 406, 420, 495, 521, 532, 552, 567, 574, 634, 651, 658, 726, 736, 803, 824, 854, 868, 963, 978, 988, 1005, 1012, 1039, 1085, 1127, 1166, 1197, 1214, 1220, 1241, 1277, 1317, 1327, 1336, 1398, 1434, 1439, 1455, 1463, 1543, 1609, 1657, 1749, 1818, 2282, 3050, 3072, 3101, 3132, 3203, 3205, 3217, 3219, 3771
Zero-point energy: 473 kJ/mol
Entropy at 298.15 K (vibrations below 60 cm^-1 counted as 60): 489.5 J/(mol K)
Rotational constants (GHz): 2.160, 0.233, 0.226

NC(=O)C(=O)CCC(=O)[C@@H]1CO1, C7H9NO4

Vibrational wavenumbers, cm⁻¹: 23, 41, 51, 88, 109, 157, 214, 244, 271, 302, 348, 380, 397, 488, 524, 542, 590, 619, 638, 695, 757, 777, 878, 898, 930, 971, 986, 1050, 1087, 1094, 1117, 1158, 1169, 1190, 1220, 1253, 1262, 1364, 1390, 1414, 1428, 1440, 1454, 1531, 1604, 1760, 1772, 1784, 3059, 3070, 3109, 3118, 3121, 3171, 3219, 3603, 3746
Zero-point energy: 423 kJ/mol
Entropy at 298.15 K (vibrations below 60 cm^-1 counted as 60): 461.7 J/(mol K)
Rotational constants (GHz): 2.203, 0.472, 0.445